Bonds broken and formed (calculated, isolated molecules, 298.15 K, bond dissociation enthalpies in kcal/mol, machine-learned potential, ±0.5 kcal/mol)

CN=CCC1CO1 + hydrogen chloride, Cl -> CN=CC(Cl)C1CO1 + hydrogen, [H][H]: ΔH 15.9 kcal/mol
  broken: C-H in CN=CCC1CO1 86.6, Cl-H in hydrogen chloride, Cl 103.0
  formed: C-Cl in CN=CC(Cl)C1CO1 69.6, H-H in hydrogen, [H][H] 104.1

CN=CCCC#N + hydrogen sulfide, S -> N#CCCS + C=NC: ΔH 10.6 kcal/mol
  broken: C-C in CN=CCCC#N 91.9, S-H in hydrogen sulfide, S 90.9
  formed: C-S in N#CCCS 75.3, C-H in C=NC 96.9

CN=CCCC(=O)O + chloromethane, CCl -> CN=CC(C)CC(=O)O + hydrogen chloride, Cl: ΔH -9.0 kcal/mol
  broken: C-H in CN=CCCC(=O)O 87.5, C-Cl in chloromethane, CCl 83.6
  formed: C-C in CN=CC(C)CC(=O)O 77.1, H-Cl in hydrogen chloride, Cl 103.0